Bond strengths of OCc1csc(CO)n1 (calculated, gas phase, 298.15 K, from a machine-learned potential, ±0.5 kcal/mol)

bond  radicals formed                            bond dissociation enthalpy (kcal/mol)
C-H   OCc1[c]sc(CO)n1 + hydrogen atom, [H]       119.0
O-H   [O]Cc1nc(CO)cs1 + hydrogen atom, [H]       105.8
O-H   [O]Cc1csc(CO)n1 + hydrogen atom, [H]       105.3
C-C   [CH2]O + OCc1n[c]cs1                       103.1
C-C   OCc1cs[c]n1 + [CH2]O                       100.3
C-H   O[CH]c1csc(CO)n1 + hydrogen atom, [H]      82.0
C-O   hydroxyl radical, [OH] + [CH2]c1csc(CO)n1  81.7
C-O   [CH2]c1nc(CO)cs1 + hydroxyl radical, [OH]  80.2
C-H   O[CH]c1nc(CO)cs1 + hydrogen atom, [H]      79.1